Enthalpies of isomers (computed, isolated molecules, 298.15 K)

C13H14N2 (±3 kJ/mol)

isomer: enthalpy above the lowest of these (kJ/mol)
CCc1ccnc(-c2ccc(C)cc2)n1: 0
CNc1ccc2c3c(cnc2c1)CCC3: 12
NCc1cccc(-c2ccc(N)cc2)c1: 17
Nc1ccc([C@@H](N)c2ccccc2)cc1: 25
NCc1ccncc1Cc1ccccc1: 49
NCc1cccc(Cc2ccncc2)c1: 54
c1ccc(Cc2c[nH]c(C3CC3)n2)cc1: 98
CCc1ccc(Cc2ccccc2)nn1: 118
C#Cc1nc2ccc(C(C)(C)C)cc2[nH]1: 150
CN(C)/C=C/C=C/c1ccc(C#N)cc1: 163
N#Cc1ccc([C@@H]2N[C@H]2C2CCC2)cc1: 224
C(#CN1CCc2ccncc21)C1CCC1: 323

C4H10ClNOS (±1.5 kJ/mol)

C[S@@](=O)[C@H](N)CCCl: 0
C[S@@](=O)C[C@@H](N)CCl: 6
C[S@@](=O)[C@@H](Cl)CCN: 18
C[S@@](=O)[C@H](CN)CCl: 21

C13H19N2P (±1.1 kJ/mol)

CP(C)c1ccc(/C=C(\CN)C2CC2)nc1: 0
CP(C)c1ccc(/C=C(/CN)C2CC2)nc1: 6

C7H13NO (±0.8 kJ/mol)

C=CC[C@@H](N)C[C@@H]1CO1: 0
C=CC[C@@H](N)C[C@H]1CO1: 1

C18H26N4O (±1.4 kJ/mol)

O=C(N[C@@H]1CC[C@H]2CCCC[C@@H]2C1)c1nncc2c1CCNC2: 0
O=C(N[C@@H]1CC[C@@H]2CCCC[C@H]2C1)c1nncc2c1CCNC2: 28
O=C(N[C@@H]1CC[C@H]2CCCC[C@H]2C1)c1nncc2c1CCNC2: 28
O=C(N[C@@H]1CC[C@@H]2CCCC[C@@H]2C1)c1nncc2c1CCNC2: 44

C8H10N2 (±0.8 kJ/mol)

C=CC(C=C)N/C=C\C#N: 0
C=CC(C=C)N/C=C/C#N: 5